**Enthalpies of isomers (computed, isolated molecules, 298.15 K)**

C8H10N2O (±0.5 kcal/mol)

isomer	relative enthalpy (kcal/mol)
CC(=O)Nc1cncc(C)c1	4.4
CCc1ccc(C(N)=O)cn1	0.0
OC[N@@]1C[C@@H]1c1ccncc1	49.0

C12H16BrN3O5S (±0.3 kcal/mol)

isomer	relative enthalpy (kcal/mol)
COC(=O)O/N=C(/Br)[C@@]1(SC[N+](=O)[O-])[C@@H](C(C)(C)C)[C@@H]1C#N	4.0
COC(=O)O/N=C(\Br)[C@@]1(SC[N+](=O)[O-])[C@@H](C(C)(C)C)[C@@H]1C#N	0.0
COC(=O)O/N=C(/Br)[C@@]1(SC[N+](=O)[O-])[C@H](C#N)[C@@H]1C(C)(C)C	5.4
COC(=O)O/N=C(\Br)[C@@]1(SC[N+](=O)[O-])[C@@H](C#N)[C@H]1C(C)(C)C	3.0

C3H7NO4S2 (±0.5 kcal/mol)

isomer	relative enthalpy (kcal/mol)
CS(=O)(=O)N[C@@H](S)C(=O)O	0.0
CS(=O)(=O)[C@@H](NS)C(=O)O	15.2

C13H24O (±0.2 kcal/mol)

isomer	relative enthalpy (kcal/mol)
CC(C)(C)C/C=C\C(=O)CC(C)(C)C	2.2
CC(C)(C)C/C=C/C(=O)CC(C)(C)C	0.0

C19H20N4 (±0.3 kcal/mol)

isomer	relative enthalpy (kcal/mol)
CN(C)[C@H]1C[C@@H](/N=N/c2cccc3c2ccc2ncccc23)C1	0.0
CN(C)[C@H]1C[C@H](/N=N/c2cccc3c2ccc2ncccc23)C1	0.3

C8H13BrO2S (±0.2 kcal/mol)

isomer	relative enthalpy (kcal/mol)
COC(=O)[C@@H]1C[C@H](Br)CC[C@H]1S	2.0
COC(=O)[C@@H]1C[C@@H](Br)CC[C@@H]1S	0.3
COC(=O)[C@@H]1C[C@@H](Br)CC[C@H]1S	0.0
COC(=O)[C@@H]1C[C@H](Br)CC[C@@H]1S	1.2